Distorted molecules, calculated positions (Å), displacements from the relaxed shape (Å), forces (kcal/mol/Å, ±0.2) and work on the way back, half of force times distance (kcal/mol). Atoms in the order of the SMILES, hydrogens last

[N-]=[N+]=NCCO

N1: at (-1.277, -0.140, 3.094); moved by (-0.045, -0.008, 0.005); force (65.6, 3.1, -90.4); work (1.7)
N2: at (-0.593, -0.062, 2.116); moved by (0.021, -0.022, -0.027); force (-115.9, -7.9, 150.9); work (3.2)
N3: at (0.133, 0.075, 1.196); moved by (-0.025, 0.036, 0.010); force (32.0, 1.4, -65.9); work (0.7)
C4: at (-0.512, 0.298, -0.155); moved by (-0.010, -0.032, -0.052); force (-39.5, 75.6, 81.2); work (3.1)
C5: at (0.524, 0.122, -1.078); moved by (-0.018, -0.028, 0.102); force (60.2, 38.2, -135.5); work (8.0)
O6: at (0.976, -1.200, -1.150); moved by (-0.041, -0.023, 0.081); force (-33.2, 13.0, -67.8); work (2.2)
H7: at (-0.930, 1.387, -0.145); moved by (-0.048, 0.032, -0.036); force (18.6, -39.6, -3.1); work (1.0)
H8: at (-1.343, -0.335, -0.355); moved by (-0.015, 0.029, -0.088); force (-12.9, -20.4, 4.9); work (0.4)
H9: at (0.049, 0.385, -2.143); moved by (-0.051, 0.022, 0.008); force (23.4, -18.2, 45.7); work (0.6)
H10: at (1.404, 0.887, -1.049); moved by (0.043, 0.032, -0.036); force (-33.8, -29.8, 13.1); work (1.4)
H11: at (1.404, -1.417, -0.382); moved by (0.025, -0.036, -0.017); force (35.5, -15.5, 66.8); work (-0.2)

Sum of the work: 22.2 kcal/mol. Energy above the relaxed shape: 22.6 kcal/mol

CP(C)/C=C\[C@H]1C[C@@H]1CC#N

C1: at (-1.522, 1.431, 1.493); moved by (0.059, -0.061, -0.024); force (14.5, 108.0, 11.0); work (3.0)
P2: at (0.363, 1.636, 1.026); moved by (0.168, -0.074, -0.065); force (-69.1, 51.1, 35.2); work (8.8)
C3: at (0.729, 2.682, 2.617); moved by (-0.029, 0.115, 0.002); force (60.3, -274.2, 36.6); work (16.6)
C4: at (0.799, 0.009, 1.489); moved by (0.004, -0.030, 0.009); force (20.9, -24.0, -49.0); work (-0.2)
C5: at (1.113, -0.922, 0.552); moved by (0.073, -0.019, -0.008); force (-22.8, 35.1, -31.1); work (1.0)
C6: at (0.908, -0.766, -1.019); moved by (0.045, -0.034, -0.127); force (-1.6, 8.6, 159.5); work (10.3)
C7: at (1.665, -1.554, -1.889); moved by (0.082, 0.088, -0.031); force (19.0, -66.1, -51.7); work (1.3)
C8: at (0.162, -1.856, -1.626); moved by (0.053, -0.067, 0.031); force (-30.1, 118.5, -128.4); work (6.8)
C9: at (-1.039, -1.286, -2.771); moved by (-0.192, 0.050, -0.036); force (133.6, 24.1, 25.4); work (12.7)
C10: at (-2.190, -0.733, -2.171); moved by (-0.095, 0.106, -0.020); force (424.9, -139.2, -264.5); work (24.9)
N11: at (-3.026, -0.494, -1.630); moved by (0.034, -0.049, 0.020); force (-448.9, 139.3, 285.5); work (8.2)
H12: at (-2.046, 0.907, 0.802); moved by (0.023, 0.019, 0.050); force (-29.9, -53.4, -43.0); work (1.9)
H13: at (-2.177, 2.443, 1.485); moved by (-0.115, -0.027, -0.050); force (45.7, -37.5, -1.0); work (2.1)
H14: at (-1.612, 1.117, 2.505); moved by (0.098, 0.104, 0.016); force (0.6, -18.5, 16.0); work (0.8)
H15: at (0.459, 2.108, 3.674); moved by (0.010, 0.073, 0.156); force (9.2, 27.3, -64.2); work (4.0)
H16: at (0.303, 3.488, 2.611); moved by (-0.036, -0.084, -0.027); force (-97.3, 206.1, -8.2); work (6.8)
H17: at (1.763, 2.630, 2.555); moved by (-0.080, -0.023, -0.051); force (47.3, 21.7, 8.7); work (2.4)
H18: at (0.824, -0.318, 2.475); moved by (-0.115, -0.100, -0.052); force (2.3, -7.4, 41.3); work (0.8)
H19: at (1.338, -1.871, 0.962); moved by (-0.025, 0.018, 0.079); force (7.2, -27.3, -4.7); work (0.5)
H20: at (0.747, 0.232, -1.233); moved by (0.049, -0.055, -0.012); force (-14.4, 40.0, -18.0); work (1.3)
H21: at (1.964, -1.026, -2.828); moved by (0.034, 0.183, -0.043); force (-2.6, -28.2, 17.6); work (3.0)
H22: at (2.240, -2.407, -1.451); moved by (0.014, -0.004, -0.010); force (2.1, 28.1, -17.7); work (0.0)
H23: at (-0.210, -2.606, -1.110); moved by (0.015, 0.036, -0.029); force (-23.5, -82.1, 56.8); work (2.5)
H24: at (-0.394, -0.517, -3.319); moved by (0.005, 0.013, -0.002); force (-28.6, -17.6, 14.1); work (0.2)
H25: at (-1.182, -2.062, -3.442); moved by (-0.101, 0.085, -0.016); force (-18.7, -32.3, -26.3); work (0.2)

Sum of the work: 120.0 kcal/mol. Energy above the relaxed shape: 119.3 kcal/mol